Calculated positions (Å), relaxed positions (Å), forces (eV/Å, ±0.009) and work on the way back, half of force times distance (eV), distorted molecules. Atoms in the order of the SMILES, hydrogens last

C#CCCC(=O)O/N=C\Br

16
positions, relaxed positions, forces, work
C 2.252 -2.986 1.948 2.229 -2.889 1.868 -3.026 12.610 -10.372 1.061
C 2.020 -1.974 1.112 2.020 -1.974 1.112 1.623 -6.869 5.665 0.000
C 1.735 -0.863 0.209 1.735 -0.863 0.209 -0.021 0.017 -0.010 0.000
C 0.278 -0.424 0.309 0.278 -0.424 0.309 -0.070 0.010 0.023 0.000
C -0.008 0.716 -0.629 -0.008 0.716 -0.629 -0.013 0.003 -0.004 0.000
O 0.762 1.250 -1.362 0.762 1.250 -1.362 0.017 0.003 -0.007 0.000
O -1.340 1.055 -0.503 -1.340 1.055 -0.503 0.013 -0.032 0.021 0.000
N -1.693 2.111 -1.342 -1.693 2.111 -1.342 0.022 0.022 -0.021 0.000
C -2.917 2.415 -1.237 -2.917 2.415 -1.237 -0.032 -0.009 0.010 0.000
Br -4.193 1.604 -0.123 -4.193 1.604 -0.123 0.010 0.001 -0.001 0.000
H 2.428 -3.695 2.530 2.428 -3.695 2.530 1.420 -5.728 4.697 0.000
H 1.959 -1.154 -0.817 1.959 -1.154 -0.817 0.016 -0.021 -0.010 0.000
H 2.388 -0.022 0.441 2.388 -0.022 0.441 0.016 -0.004 0.015 0.000
H -0.397 -1.246 0.071 -0.397 -1.246 0.071 0.009 0.001 0.000 0.000
H 0.031 -0.108 1.323 0.031 -0.108 1.323 0.009 -0.008 -0.004 0.000
H -3.284 3.224 -1.849 -3.284 3.224 -1.849 0.006 0.002 -0.001 0.000

Sum of the work: 1.061 eV. Energy above the relaxed shape: 1.082 eV

CC(=O)NC[C@@](O)(C#N)c1ccccc1

27
positions, relaxed positions, forces, work
C -1.221 -0.973 4.215 -1.233 -0.960 4.239 -0.690 -0.271 1.179 0.017
C -0.898 -0.235 2.967 -0.900 -0.198 2.988 0.590 2.598 -0.307 0.044
O -0.514 0.958 3.012 -0.505 0.963 3.020 -0.326 -1.459 0.069 -0.005
N -1.087 -0.832 1.771 -1.081 -0.853 1.817 -0.570 -1.877 3.226 0.092
C -0.887 -0.239 0.556 -0.885 -0.221 0.529 0.210 1.759 -3.144 0.058
C 0.604 -0.030 0.156 0.594 -0.024 0.127 -0.940 -1.009 -1.954 0.030
O 1.162 0.975 0.842 1.204 0.984 0.885 1.312 1.406 1.087 0.057
C 1.300 -1.346 0.367 1.285 -1.322 0.361 -1.515 3.504 -0.604 0.055
N 1.759 -2.356 0.572 1.754 -2.358 0.565 1.411 -3.168 0.615 -0.003
C 0.650 0.350 -1.363 0.651 0.337 -1.350 -0.319 -4.170 0.437 0.030
C 0.525 -0.668 -2.354 0.541 -0.649 -2.329 0.356 1.985 0.341 0.026
C 0.551 -0.295 -3.717 0.526 -0.299 -3.673 -0.414 -3.251 1.733 0.050
C 0.632 0.980 -4.059 0.619 1.038 -4.046 0.336 5.278 -0.034 0.151
C 0.735 2.036 -3.050 0.730 2.020 -3.070 -0.091 -2.290 -1.885 0.037
C 0.775 1.630 -1.724 0.746 1.673 -1.723 0.026 3.991 -0.214 0.085
H -0.445 -0.776 4.986 -0.451 -0.784 4.971 -0.455 -0.151 -0.675 0.007
H -1.343 -2.061 4.076 -1.343 -2.028 4.065 0.085 0.489 0.033 0.008
H -2.184 -0.562 4.635 -2.165 -0.568 4.640 0.959 -0.413 -0.534 0.009
H -1.250 -1.820 1.857 -1.275 -1.837 1.844 -0.067 -0.116 -0.490 0.005
H -1.357 -0.834 -0.242 -1.378 -0.832 -0.222 0.067 0.149 0.371 0.003
H -1.326 0.792 0.509 -1.345 0.768 0.536 0.227 -0.845 0.185 0.010
H 0.713 1.125 1.685 0.688 1.112 1.701 -0.249 -0.081 0.227 0.005
H 0.462 -1.685 -2.045 0.491 -1.693 -2.046 -0.050 -0.657 0.010 0.002
H 0.468 -1.085 -4.441 0.452 -1.070 -4.427 0.029 -0.044 -0.281 -0.003
H 0.620 1.338 -5.097 0.615 1.311 -5.092 0.012 -0.488 0.378 0.008
H 0.790 3.064 -3.408 0.814 3.060 -3.354 0.029 -0.272 0.475 0.014
H 0.858 2.420 -0.962 0.851 2.427 -0.958 0.037 -0.597 -0.244 -0.003

Sum of the work: 0.791 eV. Energy above the relaxed shape: 0.777 eV